# Calculated conformers (isolated molecules, atoms numbered as in the SMILES, hydrogens last, ±0.4 kJ/mol)

## CN[C@@H]1CO[C@H](C(=O)[C@@H]2CSC[C@@](CC#N)(C(C)(C)C)C2)SC1

conformer	shape	energy above the lowest (kJ/mol)
1	C1-N2-C3-C4 179°; O5-C6-C7-O8 99°; C6-C7-C9-C10 -173°; C12-C13-C14-C15 45°; C12-C13-C17-C18 -69°	0.00
2	C1-N2-C3-C4 -177°; O5-C6-C7-O8 154°; C6-C7-C9-C10 77°; C12-C13-C14-C15 -161°; C12-C13-C17-C18 -47°	6.36
3	C1-N2-C3-C4 -55°; O5-C6-C7-O8 150°; C6-C7-C9-C10 -60°; C12-C13-C14-C15 60°; C12-C13-C17-C18 -40°	11.07
4	C1-N2-C3-C4 -69°; O5-C6-C7-O8 155°; C6-C7-C9-C10 -55°; C12-C13-C14-C15 41°; C12-C13-C17-C18 -73°	12.61
5	C1-N2-C3-C4 -173°; O5-C6-C7-O8 100°; C6-C7-C9-C10 -178°; C12-C13-C14-C15 -63°; C12-C13-C17-C18 -68°; N2 on C3 axial; C7 on C6 equatorial; C7 on C9 equatorial; C14 on C13 equatorial; C17 on C13 axial	13.11

## CN[C@@H]1CO[C@@H]([C@@](C)(CF)N(C)COC)[C@@H]1OC(=O)c1cnns1

conformer	shape	energy above the lowest (kJ/mol)
1	C1-N2-C3-C4 -169°; O5-C6-C7-C8 -168°; C6-C7-C9-F10 -54°; C6-C7-N11-C12 99°; C7-N11-C13-O14 86°	0.00
2	C1-N2-C3-C4 59°; O5-C6-C7-C8 59°; C6-C7-C9-F10 -73°; C6-C7-N11-C12 -170°; C7-N11-C13-O14 -65°	13.97
3	C1-N2-C3-C4 59°; O5-C6-C7-C8 -65°; C6-C7-C9-F10 -165°; C6-C7-N11-C12 -159°; C7-N11-C13-O14 -149°	15.83
4	C1-N2-C3-C4 -76°; O5-C6-C7-C8 55°; C6-C7-C9-F10 -70°; C6-C7-N11-C12 72°; C7-N11-C13-O14 -87°	16.34
5	C1-N2-C3-C4 -152°; O5-C6-C7-C8 62°; C6-C7-C9-F10 38°; C6-C7-N11-C12 -65°; C7-N11-C13-O14 146°	20.83

## CN[C@@H]1CO[C@@H]([C@@](C)(CF)N(C)COC)[C@H]1OC(=O)c1cnns1

conformer	shape	energy above the lowest (kJ/mol)
1	C1-N2-C3-C4 -68°; O5-C6-C7-C8 46°; C6-C7-C9-F10 53°; C6-C7-N11-C12 81°; C7-N11-C13-O14 -66°	0.00
2	C1-N2-C3-C4 -68°; O5-C6-C7-C8 41°; C6-C7-C9-F10 57°; C6-C7-N11-C12 -157°; C7-N11-C13-O14 -154°	3.75
3	C1-N2-C3-C4 -174°; O5-C6-C7-C8 -50°; C6-C7-C9-F10 83°; C6-C7-N11-C12 -53°; C7-N11-C13-O14 -68°	8.70
4	C1-N2-C3-C4 -77°; O5-C6-C7-C8 -170°; C6-C7-C9-F10 -61°; C6-C7-N11-C12 -62°; C7-N11-C13-O14 -95°	11.07
5	C1-N2-C3-C4 -174°; O5-C6-C7-C8 -71°; C6-C7-C9-F10 77°; C6-C7-N11-C12 -166°; C7-N11-C13-O14 -167°	13.00

## CN[C@@H]1CO[C@@H]([C@](C)(CF)N(C)COC)[C@@H]1OC(=O)c1cnns1

conformer	shape	energy above the lowest (kJ/mol)
1	C1-N2-C3-C4 -75°; O5-C6-C7-C8 59°; C6-C7-C9-F10 178°; C6-C7-N11-C12 47°; C7-N11-C13-O14 75°	0.00
2	C1-N2-C3-C4 -81°; O5-C6-C7-C8 63°; C6-C7-C9-F10 -173°; C6-C7-N11-C12 -153°; C7-N11-C13-O14 -147°	0.21
3	C1-N2-C3-C4 -64°; O5-C6-C7-C8 61°; C6-C7-C9-F10 -180°; C6-C7-N11-C12 82°; C7-N11-C13-O14 -74°	3.48
4	C1-N2-C3-C4 -160°; O5-C6-C7-C8 58°; C6-C7-C9-F10 -177°; C6-C7-N11-C12 -155°; C7-N11-C13-O14 -133°	4.01
5	C1-N2-C3-C4 -150°; O5-C6-C7-C8 62°; C6-C7-C9-F10 -51°; C6-C7-N11-C12 -99°; C7-N11-C13-O14 73°	9.43